Conformers of C=CCCC(C=O)C=O (computed, isolated molecules, atoms numbered as in the SMILES, hydrogens last, machine-learned potential, ±0.4 kJ/mol)

| conformer | shape | relative energy (kJ/mol) |
| --- | --- | --- |
| 1 | C1-C2-C3-C4 115°; C2-C3-C4-C5 -66°; C3-C4-C5-C6 -69°; C4-C5-C6-O7 165°; C4-C5-C8-O9 -3° | 0.0 |
| 2 | C1-C2-C3-C4 -118°; C2-C3-C4-C5 -179°; C3-C4-C5-C6 -68°; C4-C5-C6-O7 161°; C4-C5-C8-O9 -1° | 2.4 |
| 3 | C1-C2-C3-C4 -112°; C2-C3-C4-C5 55°; C3-C4-C5-C6 53°; C4-C5-C6-O7 26°; C4-C5-C8-O9 168° | 2.4 |
| 4 | C1-C2-C3-C4 117°; C2-C3-C4-C5 178°; C3-C4-C5-C6 163°; C4-C5-C6-O7 121°; C4-C5-C8-O9 -3° | 2.6 |
| 5 | C1-C2-C3-C4 116°; C2-C3-C4-C5 177°; C3-C4-C5-C6 -60°; C4-C5-C6-O7 130°; C4-C5-C8-O9 11° | 3.7 |

19
C=CCCC(C=O)C=O conformer 1, 0.0 kJ/mol
C 0.86 -2.13 -1.41
C 1.43 -0.99 -1.04
C 0.81 0.37 -1.21
C 0.50 1.03 0.13
C -0.59 0.30 0.89
C -1.95 0.40 0.23
O -2.88 -0.31 0.51
C -0.75 0.78 2.32
O -0.05 1.63 2.82
H -0.11 -2.14 -1.90
H 1.34 -3.08 -1.25
H 2.40 -1.01 -0.54
H -0.09 0.27 -1.82
H 1.50 1.01 -1.77
H 0.18 2.07 -0.04
H 1.39 1.09 0.74
H -0.37 -0.77 0.96
H -2.06 1.21 -0.51
H -1.56 0.30 2.88

19
C=CCCC(C=O)C=O conformer 2, 2.4 kJ/mol
C 2.79 -1.08 1.38
C 2.18 -0.84 0.22
C 1.12 0.19 0.02
C -0.21 -0.42 -0.42
C -1.27 0.64 -0.65
C -1.71 1.32 0.63
O -2.27 2.38 0.66
C -2.53 0.09 -1.30
O -2.67 -1.07 -1.62
H 2.55 -0.50 2.27
H 3.54 -1.85 1.48
H 2.44 -1.44 -0.64
H 1.45 0.90 -0.75
H 0.99 0.77 0.94
H -0.56 -1.13 0.34
H -0.08 -1.00 -1.33
H -0.92 1.44 -1.31
H -1.51 0.75 1.56
H -3.33 0.83 -1.47

19
C=CCCC(C=O)C=O conformer 3, 2.4 kJ/mol
C -1.94 -0.64 -1.04
C -1.50 0.53 -0.58
C -0.19 1.14 -0.97
C 0.82 1.18 0.18
C 1.09 -0.18 0.83
C 1.49 -1.27 -0.15
O 2.02 -1.03 -1.21
C -0.00 -0.66 1.76
O -0.06 -1.79 2.18
H -1.36 -1.21 -1.77
H -2.88 -1.06 -0.72
H -2.10 1.07 0.14
H -0.35 2.16 -1.32
H 0.24 0.58 -1.81
H 0.47 1.86 0.96
H 1.76 1.58 -0.20
H 1.96 -0.07 1.49
H 1.28 -2.29 0.18
H -0.74 0.10 2.07

19
C=CCCC(C=O)C=O conformer 4, 2.6 kJ/mol
C 0.62 1.61 -2.88
C -0.19 1.38 -1.85
C -0.25 0.10 -1.08
C 0.17 0.29 0.37
C 0.07 -0.99 1.19
C 0.86 -0.86 2.48
O 0.40 -0.98 3.58
C -1.35 -1.40 1.52
O -2.32 -0.74 1.22
H 1.29 0.84 -3.25
H 0.63 2.56 -3.40
H -0.85 2.17 -1.51
H -1.26 -0.29 -1.11
H 0.41 -0.64 -1.56
H -0.46 1.05 0.84
H 1.20 0.66 0.40
H 0.54 -1.81 0.64
H 1.93 -0.62 2.34
H -1.46 -2.35 2.06